Calculated geometry (isolated molecules, Å, at the energy minimum)

44
C14H27NOS
H 4.2039 -2.1397 2.5917
H -4.1430 0.7865 -0.0922
H 1.4379 3.6115 -0.8075
H 2.2120 2.2873 0.0466
H -0.4609 3.4046 0.4887
O -2.6958 0.1007 -1.3014
C -0.9020 1.4123 -0.0653
H 0.3941 2.2546 1.4779
C -1.4753 -0.6391 -1.3304
H 0.5392 0.4020 2.2641
C 3.5436 -1.5989 1.9173
H 2.0672 1.6558 -2.2648
C 0.8033 -2.1830 -0.0061
C 0.0816 2.4572 0.4561
H 4.0001 -0.6435 1.6672
H 1.8330 0.2728 1.0675
H 3.3984 -2.1866 1.0147
H -0.5427 -2.2404 2.2808
N 0.9121 0.3100 -1.2173
H -2.0303 1.0537 1.7654
H -1.5702 -0.8311 2.0846
C -2.1975 1.3400 0.7271
H -3.2399 -0.5771 0.5657
C 0.1142 -0.9939 0.6781
H -0.8896 0.1680 -3.2466
H -1.2207 1.8043 -1.0345
C 1.1438 1.6693 -1.6853
C -0.3257 0.0285 -0.4577
C 1.0944 -0.2912 1.6342
C -1.1512 -0.7914 -2.8013
S 1.9981 -1.3411 2.8068
H -2.0301 -1.1791 -3.3124
H 0.1334 -2.6721 -0.7152
H 1.7045 -1.8767 -0.5322
C 1.3026 2.5808 -0.4783
C -1.0068 -1.5858 1.5417
H -2.6324 2.3410 0.7452
H -1.7027 -2.1963 0.9703
C -3.1475 0.3627 0.0168
H 1.0782 -2.9220 0.7457
H 0.3579 2.0533 -2.3509
H 1.0352 -0.3464 -1.9705
H -1.6920 -1.6288 -0.9226
H -0.3323 -1.4926 -2.9615

Structure: CSCC(C)(C)[C@]12NCCC[C@@H]1CCO[C@H]2C

44
C14H27NOS
H 0.1966 -0.3436 -2.4270
H -2.2767 -4.7003 -0.8862
H -2.4793 1.0521 1.7479
C 2.3431 1.7628 -1.5229
H 0.4556 1.8259 2.0272
C -1.5225 -1.2693 0.4264
H 1.2559 -1.7602 0.8121
H 2.8456 2.4775 -0.8673
O -0.1903 -0.0598 2.5256
H 1.7658 0.1799 3.1147
C 1.7303 -0.8834 1.2530
H -0.8516 -3.7223 -1.2716
C 1.1305 -0.5644 2.6164
H -1.7703 2.6359 1.4002
H -1.7019 1.2141 -1.9680
C 0.8967 2.2028 -1.6861
H -2.5704 1.2040 -0.4277
C -1.6500 1.7165 1.9714
S -2.6895 -2.4487 -0.3273
H -2.0871 -0.7885 1.2155
H 2.7887 -1.1230 1.3838
H -0.7374 2.5079 -0.5164
H -0.7666 -1.8719 0.9200
C 2.4342 0.3739 -0.8966
C -0.2939 1.0936 1.7011
H -1.7025 1.9715 3.0283
H -2.7754 -0.1165 -1.5736
C 0.1068 0.7906 0.2226
H 0.4242 1.6229 -2.4887
C -1.6349 -3.8944 -0.5370
H 3.4698 0.1662 -0.6154
C -0.8955 -0.2177 -0.5292
H 0.8663 3.2480 -1.9962
C 1.5904 0.3495 0.3746
H 0.5298 -1.6799 -1.3237
C -0.2406 -0.9962 -1.6779
H 2.8469 1.7906 -2.4901
H -1.0147 -1.5866 -2.1692
H 1.0704 -1.4455 3.2528
H 2.0146 1.1705 0.9679
C -2.0507 0.5802 -1.1535
H 2.1479 -0.3928 -1.6109
N 0.1857 2.1129 -0.4136
H -1.1940 -4.1846 0.4147

Structure: CSCC(C)(C)[C@]12NCCC[C@@H]1CCO[C@@H]2C

36
C10H22N2OS
C -0.7564 -1.8025 -1.7544
H 0.0798 2.8070 0.1010
H -1.7173 -2.8142 0.4234
H -0.9407 -2.8747 -1.8264
H 2.6042 0.0214 -0.4300
C -1.5106 0.3946 0.2936
H 1.1764 2.2052 3.6017
H 0.4738 0.0082 0.9350
H 0.7698 -1.9829 -0.2551
C -0.0623 0.0205 -0.0176
C 1.0102 2.2887 -0.1395
H 2.6711 1.0588 -1.8582
H 1.8937 -0.5212 -1.9550
O 0.1127 -3.5279 1.8516
C 2.0521 0.3444 -1.3122
N -0.4204 -2.1951 1.9606
H 1.0441 -3.3985 2.0388
H 0.1166 1.1777 2.6258
N -2.0275 -0.7938 0.9899
H 0.6140 2.0656 -2.7818
H -0.0728 -1.5316 -2.5563
H -0.9295 1.9793 -1.9411
S 1.9729 2.1582 1.3897
C 0.7232 0.9862 -0.9166
H -0.0012 2.9552 2.5169
H -0.3104 0.5687 -2.7980
C -1.1499 -1.9253 0.7167
H 1.5856 2.9522 -0.7879
H -1.5877 1.2760 0.9306
C 0.6748 2.1110 2.6412
H -1.7033 -1.2908 -1.9340
H -2.0683 0.5959 -0.6249
H -1.1225 -2.2645 2.6902
C -0.0264 1.4174 -2.1809
H -2.9826 -0.9967 0.7440
C -0.1854 -1.4724 -0.3808

Structure: CSCC(C)(C)[C@H]1CN[C@H](NO)[C@H]1C

36
C10H22N2OS
S 0.6361 -2.9951 0.2284
H -0.0691 1.9912 -3.1600
H 0.2556 -1.5192 2.0659
H 2.4465 0.6729 -0.9178
H 2.1138 -1.0348 -1.2351
H 0.5052 -5.2186 1.0177
N -2.5985 1.5903 -1.5858
H 1.7376 -4.3180 1.9181
H 1.9778 -1.7655 1.7733
H 3.1965 -0.5727 0.0774
O -3.7443 2.4011 -1.2681
C -0.2113 0.0246 -0.2389
C -1.4474 0.1931 0.6745
H -2.2666 -0.4155 0.2989
H 0.0106 -4.0840 2.2846
H 1.4997 1.8198 1.1194
H 0.5995 0.8905 2.3247
H 2.3222 0.6118 2.0956
H -3.9555 2.0863 -0.3820
H -0.7631 0.3721 -2.9698
C -0.0085 1.0611 -2.5913
C -0.1990 1.3111 -1.1001
H 0.6062 1.9656 -0.7592
C -1.5068 2.0368 -0.7305
C 1.0182 -1.5749 1.2864
H -2.4063 1.8680 -2.5408
H -1.2723 -0.0930 1.7097
H 0.9670 0.6205 -2.7883
C 0.7361 -4.2696 1.4947
H -1.3164 2.1464 1.2821
H -0.3757 -0.8295 -0.8990
C 1.3901 0.8358 1.5751
H -1.4112 3.1270 -0.7521
C 2.2816 -0.2979 -0.4502
N -1.8539 1.6054 0.6166
C 1.1056 -0.2429 0.5261

Structure: CSCC(C)(C)[C@H]1CN[C@H](NO)[C@@H]1C